Heats of reaction, calculated (isolated molecules, 298.15 K, from a machine-learned potential, ±0.7 kcal/mol)

reaction	type	ΔH (kcal/mol)
CC(C)C(C)(C)CC=O + [H][H] -> CC(C)C(C)(C)CCO	hydrogenation of the C=O bond	-15.9
COc1ccc2cccc(C(C)C)c2c1 + ClCl -> COc1ccc2cc(Cl)cc(C(C)C)c2c1 + Cl	chlorination of the aromatic ring	-29.9